## Bond dissociation enthalpy by substituent (calculated, isolated molecules, 298.15 K, ±0.5 kcal/mol)

substituent	molecule	product	bond dissociation enthalpy (kcal/mol)
2-furyl	CC(C)(C)C(Br)Cc1ccco1	CC(C)(C)C(Br)[CH]c1ccco1 + [H]	82.7
mercapto	CC(C)(C)C(Br)CS	CC(C)(C)C(Br)[CH]S + [H]	90.8
cyclobutyl	CC(C)(C)C(Br)CC1CCC1	CC(C)(C)C(Br)[CH]C1CCC1 + [H]	94.3
methyl	CCC(Br)C(C)(C)C	C[CH]C(Br)C(C)(C)C + [H]	94.7
hydroxymethyl	CC(C)(C)C(Br)CCO	CC(C)(C)C(Br)[CH]CO + [H]	96.5
H	CC(Br)C(C)(C)C	[CH2]C(Br)C(C)(C)C + [H]	98.9

substituent	molecule	product	bond dissociation enthalpy (kcal/mol)
dimethylphosphino	C=C(C)CCP(C)C	C=C(C)[CH]CP(C)C + [H]	85.1
H	C=C(C)CC	C=C(C)[CH]C + [H]	86.5
ethyl	C=C(C)CCCC	C=C(C)[CH]CCC + [H]	86.8
carboxy	C=C(C)CCC(=O)O	C=C(C)[CH]CC(=O)O + [H]	87.0
formyl	C=C(C)CCC=O	C=C(C)[CH]CC=O + [H]	87.3
chloromethyl	C=C(C)CCCCl	C=C(C)[CH]CCCl + [H]	87.7
hydroxy	C=C(C)CCO	C=C(C)[CH]CO + [H]	89.3

substituent	molecule	product	bond dissociation enthalpy (kcal/mol)
cyclopropyl	COP(=O)(O)OCC1CC1	C[O] + O=[P](O)OCC1CC1	111.8
trimethylsilyl	COP(=O)(O)OC[Si](C)(C)C	C[O] + C[Si](C)(C)CO[P](=O)O	112.3
dihydroxyboryl	COP(=O)(O)OCB(O)O	C[O] + O=[P](O)OCB(O)O	112.5
4-methoxyphenyl	COc1ccc(COP(=O)(O)OC)cc1	COc1ccc(CO[P](=O)O)cc1 + C[O]	112.6
cyclobutyl	COP(=O)(O)OCC1CCC1	C[O] + O=[P](O)OCC1CCC1	112.6
isopropyl	COP(=O)(O)OCC(C)C	C[O] + CC(C)CO[P](=O)O	112.7
dimethylamino	COP(=O)(O)OCN(C)C	C[O] + CN(C)CO[P](=O)O	112.7
ethynyl	C#CCOP(=O)(O)OC	C#CCO[P](=O)O + C[O]	112.7
H	COP(=O)(O)OC	C[O] + CO[P](=O)O	112.7
propargyl	C#CCCOP(=O)(O)OC	C#CCCO[P](=O)O + C[O]	112.7
phenyl	COP(=O)(O)OCc1ccccc1	C[O] + O=[P](O)OCc1ccccc1	112.8
2-furyl	COP(=O)(O)OCc1ccco1	C[O] + O=[P](O)OCc1ccco1	112.8
4-methylphenyl	COP(=O)(O)OCc1ccc(C)cc1	C[O] + Cc1ccc(CO[P](=O)O)cc1	112.9
isopropenyl	C=C(C)COP(=O)(O)OC	C=C(C)CO[P](=O)O + C[O]	112.9
dimethylphosphino	COP(=O)(O)OCP(C)C	C[O] + CP(C)CO[P](=O)O	112.9
vinyl	C=CCOP(=O)(O)OC	C=CCO[P](=O)O + C[O]	112.9
4-chlorophenyl	COP(=O)(O)OCc1ccc(Cl)cc1	C[O] + O=[P](O)OCc1ccc(Cl)cc1	113.0
4-(trifluoromethyl)phenyl	COP(=O)(O)OCc1ccc(C(F)(F)F)cc1	C[O] + O=[P](O)OCc1ccc(C(F)(F)F)cc1	113.0
2-thienyl	COP(=O)(O)OCc1cccs1	C[O] + O=[P](O)OCc1cccs1	113.1
methylthio	COP(=O)(O)OCSC	C[O] + CSCO[P](=O)O	113.1
4-pyridyl	COP(=O)(O)OCc1ccncc1	C[O] + O=[P](O)OCc1ccncc1	113.2
methoxy	COCOP(=O)(O)OC	COCO[P](=O)O + C[O]	113.2
4-aminophenyl	COP(=O)(O)OCc1ccc(N)cc1	C[O] + Nc1ccc(CO[P](=O)O)cc1	113.3
fluoromethyl	COP(=O)(O)OCCF	C[O] + O=[P](O)OCCF	113.3
cyano	COP(=O)(O)OCC#N	C[O] + N#CCO[P](=O)O	113.3
4-fluorophenyl	COP(=O)(O)OCc1ccc(F)cc1	C[O] + O=[P](O)OCc1ccc(F)cc1	113.3
mercapto	COP(=O)(O)OCS	C[O] + O=[P](O)OCS	113.4
trifluoromethyl	COP(=O)(O)OCC(F)(F)F	C[O] + O=[P](O)OCC(F)(F)F	113.4
hydroxy	COP(=O)(O)OCO	C[O] + O=[P](O)OCO	113.8
difluoromethyl	COP(=O)(O)OCC(F)F	C[O] + O=[P](O)OCC(F)F	113.9
aminomethyl	COP(=O)(O)OCCN	C[O] + NCCO[P](=O)O	113.9
chloro	COP(=O)(O)OCCl	C[O] + O=[P](O)OCCl	114.1
acetoxy	COP(=O)(O)OCOC(C)=O	C[O] + CC(=O)OCO[P](=O)O	114.5
2-oxopropyl	COP(=O)(O)OCCC(C)=O	C[O] + CC(=O)CCO[P](=O)O	114.5
carbamoyl	COP(=O)(O)OCC(N)=O	C[O] + NC(=O)CO[P](=O)O	114.5
acetyl	COP(=O)(O)OCC(C)=O	C[O] + CC(=O)CO[P](=O)O	114.6
cyanomethyl	COP(=O)(O)OCCC#N	C[O] + N#CCCO[P](=O)O	114.6
carboxy	COP(=O)(O)OCC(=O)O	C[O] + O=C(O)CO[P](=O)O	114.9
hydroxymethyl	COP(=O)(O)OCCO	C[O] + O=[P](O)OCCO	115.3
methylsulfonyl	COP(=O)(O)OCS(C)(=O)=O	C[O] + CS(=O)(=O)CO[P](=O)O	115.4